Vibrations of CC(=O)OCC(=O)/C=C(\O)C#N, C7H7NO4 (calculated, isolated molecules, harmonic):

Harmonic vibrations (cm^-1): 26, 58, 69, 92, 108, 127, 143, 227, 299, 314, 346, 356, 420, 462, 557, 595, 600, 655, 688, 762, 799, 856, 885, 888, 967, 1006, 1043, 1072, 1110, 1154, 1205, 1272, 1306, 1392, 1411, 1434, 1454, 1464, 1481, 1487, 1653, 1712, 1815, 2292, 3066, 3069, 3123, 3146, 3185, 3229, 3286
Zero-point energy: 359.9 kJ/mol
Entropy at 298.15 K (vibrations below 60 cm^-1 counted as 60): 461.9 J/(mol K)
Rotational constants (GHz): 2.863, 0.397, 0.383